Bond dissociation enthalpy by substituent (calculated, isolated molecules, 298.15 K, from a machine-learned potential, ±0.6 kcal/mol):

| substituent | molecule | product | bond dissociation enthalpy (kcal/mol) |
| --- | --- | --- | --- |
| aminomethyl | NCCNC(=O)NCCc1ccccc1 | [NH]C(=O)NCCN + [CH2]Cc1ccccc1 | 91.6 |
| cyclopropyl | O=C(NCCc1ccccc1)NCC1CC1 | [NH]C(=O)NCC1CC1 + [CH2]Cc1ccccc1 | 92.0 |
| tert-butyl | CC(C)(C)CNC(=O)NCCc1ccccc1 | CC(C)(C)CNC([NH])=O + [CH2]Cc1ccccc1 | 92.6 |
| ethyl | CCCNC(=O)NCCc1ccccc1 | CCCNC([NH])=O + [CH2]Cc1ccccc1 | 92.6 |
| isopropyl | CC(C)CNC(=O)NCCc1ccccc1 | CC(C)CNC([NH])=O + [CH2]Cc1ccccc1 | 92.7 |
| formyl | O=CCNC(=O)NCCc1ccccc1 | [NH]C(=O)NCC=O + [CH2]Cc1ccccc1 | 93.1 |
| ethynyl | C#CCNC(=O)NCCc1ccccc1 | C#CCNC([NH])=O + [CH2]Cc1ccccc1 | 93.3 |
| methoxycarbonyl | COC(=O)CNC(=O)NCCc1ccccc1 | COC(=O)CNC([NH])=O + [CH2]Cc1ccccc1 | 93.4 |
| acetyl | CC(=O)CNC(=O)NCCc1ccccc1 | CC(=O)CNC([NH])=O + [CH2]Cc1ccccc1 | 93.7 |
| hydroxymethyl | O=C(NCCO)NCCc1ccccc1 | [NH]C(=O)NCCO + [CH2]Cc1ccccc1 | 93.8 |
| carboxy | O=C(O)CNC(=O)NCCc1ccccc1 | [NH]C(=O)NCC(=O)O + [CH2]Cc1ccccc1 | 94.3 |
| fluoro | O=C(NCF)NCCc1ccccc1 | [NH]C(=O)NCF + [CH2]Cc1ccccc1 | 94.5 |
| acetoxy | CC(=O)OCNC(=O)NCCc1ccccc1 | CC(=O)OCNC([NH])=O + [CH2]Cc1ccccc1 | 94.6 |
| trifluoromethyl | O=C(NCCc1ccccc1)NCC(F)(F)F | [NH]C(=O)NCC(F)(F)F + [CH2]Cc1ccccc1 | 94.7 |
| carbamoyl | NC(=O)CNC(=O)NCCc1ccccc1 | [NH]C(=O)NCC(N)=O + [CH2]Cc1ccccc1 | 94.9 |
| bromo | O=C(NCBr)NCCc1ccccc1 | [NH]C(=O)NCBr + [CH2]Cc1ccccc1 | 94.9 |
| chloro | O=C(NCCl)NCCc1ccccc1 | [NH]C(=O)NCCl + [CH2]Cc1ccccc1 | 95.3 |
| methylsulfonyl | CS(=O)(=O)CNC(=O)NCCc1ccccc1 | CS(=O)(=O)CNC([NH])=O + [CH2]Cc1ccccc1 | 95.4 |
| cyano | N#CCNC(=O)NCCc1ccccc1 | N#CCNC([NH])=O + [CH2]Cc1ccccc1 | 95.5 |
| nitro | O=C(NCCc1ccccc1)NC[N+](=O)[O-] | [NH]C(=O)NC[N+](=O)[O-] + [CH2]Cc1ccccc1 | 96.7 |